**Calculated geometry (gas phase, Å, at the energy minimum)**

15
C3H2F6N2OS
F -0.0285 -0.1921 3.3887
F 0.9297 -1.3255 1.8400
F 1.6098 0.2838 -2.6993
O -0.9393 -0.2065 1.3491
N -0.2060 0.9647 1.0081
S 0.2684 2.6265 -0.9457
F -0.4697 0.4357 -3.1902
F -0.9856 -1.9528 2.5978
C -0.2417 -0.9086 2.3002
H -0.1511 -0.9065 -0.5596
N 0.0941 -0.0522 -1.0312
C 0.4049 -0.1774 -2.4060
H -0.6838 1.7680 1.3956
C 0.0256 1.1230 -0.3590
F 0.3732 -1.4802 -2.6886
SMILES: FC(F)(F)NC(=S)NOC(F)(F)F

23
C7H14O2
H -2.9981 0.4967 0.1858
H 2.9658 1.5328 0.8545
H -1.9717 1.6789 0.9899
H -1.7854 -1.9828 -2.3564
C 0.4336 0.9103 -0.0148
C 2.2171 -0.5189 1.2408
H 1.6858 -0.6552 -0.9017
H 0.4607 1.5191 0.8917
H -2.8871 -0.7228 -1.7779
H 2.6238 -1.5187 1.2518
H -2.2807 -1.9601 -0.6509
O -0.8773 -0.5580 -1.2611
C -2.0782 1.0698 0.0954
O -0.9665 -0.7534 1.0524
H 0.4429 1.5855 -0.8717
C 2.9522 0.5301 0.4529
H 3.8509 0.2347 -0.0655
H -0.1221 -1.2129 1.0958
C -2.0287 -1.3430 -1.5132
C -0.8850 0.1439 -0.0316
H -2.1406 1.7181 -0.7763
H 1.7478 -0.2053 2.1623
C 1.6405 0.0111 -0.0524
SMILES: CO[C@@](C)(O)CC1CC1

11
C5H2ClN3
C 0.3737 -2.4602 0.7872
C -0.2111 1.3875 -0.4432
N 0.5364 -3.5519 1.1312
H 0.8870 1.9013 1.3398
C 0.4839 1.1073 0.7259
C 0.1685 -1.0957 0.3510
C -0.6987 0.3170 -1.1809
H -1.2474 0.4750 -2.0994
N -0.5105 -0.9393 -0.7850
N 0.6792 -0.1447 1.1322
Cl -0.4610 3.0037 -0.9586
SMILES: N#Cc1ncc(Cl)cn1

18
C4H8N4OS
C -1.2716 1.5641 0.1072
N -0.9740 2.1654 2.1804
H -1.4231 -1.5694 -1.5834
C -0.7865 -0.9518 -0.9528
O 1.3425 -0.7238 1.1196
S -1.1683 0.7611 -1.4324
N -0.6377 1.2524 1.2494
N -1.9884 2.6512 0.3065
C 0.6733 -1.3425 -1.1496
N -1.7704 2.9969 1.6034
H 2.6675 -0.8882 -0.4683
H -1.1102 -1.0999 0.0756
H 0.0241 0.5067 1.4499
C 1.6413 -0.5778 -0.2709
H 0.7711 -2.4145 -0.9530
H 1.5700 0.4907 -0.4706
H 1.4835 -1.6355 1.3807
H 0.9569 -1.1848 -2.1918
SMILES: OCCCSc1nnn[nH]1

14
C4H6F2O2
H 1.6098 -0.7192 -0.9563
O 1.2604 1.6620 0.0424
C -0.2518 -0.8813 1.1732
H -0.5388 2.9853 0.4960
C 0.5506 -0.7680 -1.1996
H -0.8809 -0.3995 1.9181
C 0.1151 1.2949 0.0580
F 0.1993 -2.0706 -1.3580
O -0.9170 2.1125 0.3275
H -0.5887 -1.9055 1.0414
F 0.3589 -0.1570 -2.3968
C -0.3341 -0.1289 -0.1554
H 0.7733 -0.8926 1.5411
H -1.3561 -0.1321 -0.5316
SMILES: C[C@@H](C(=O)O)C(F)F